Bond dissociation enthalpy by substituent, computed (isolated molecules, 298.15 K, ±0.03 eV)

substituent: molecule | product | bond dissociation enthalpy (eV)
tert-butyl: CC(C)(C)c1nc2ccc(S(C)(=O)=O)cc2[nH]1 | CC(C)(C)c1nc2c[c]c(S(C)(=O)=O)cc2[nH]1 + [H] | 4.964
aminomethyl: CS(=O)(=O)c1ccc2nc(CN)[nH]c2c1 | CS(=O)(=O)c1[c]cc2nc(CN)[nH]c2c1 + [H] | 4.966
methoxy: COc1nc2ccc(S(C)(=O)=O)cc2[nH]1 | COc1nc2c[c]c(S(C)(=O)=O)cc2[nH]1 + [H] | 4.970
H: CS(=O)(=O)c1ccc2nc[nH]c2c1 | CS(=O)(=O)c1[c]cc2nc[nH]c2c1 + [H] | 4.970
methylthio: CSc1nc2ccc(S(C)(=O)=O)cc2[nH]1 | CSc1nc2c[c]c(S(C)(=O)=O)cc2[nH]1 + [H] | 4.971
vinyl: C=Cc1nc2ccc(S(C)(=O)=O)cc2[nH]1 | C=Cc1nc2c[c]c(S(C)(=O)=O)cc2[nH]1 + [H] | 4.971
mercapto: CS(=O)(=O)c1ccc2nc(S)[nH]c2c1 | CS(=O)(=O)c1[c]cc2nc(S)[nH]c2c1 + [H] | 4.971
hydroxy: CS(=O)(=O)c1ccc2nc(O)[nH]c2c1 | CS(=O)(=O)c1[c]cc2nc(O)[nH]c2c1 + [H] | 4.972
ethynyl: C#Cc1nc2ccc(S(C)(=O)=O)cc2[nH]1 | C#Cc1nc2c[c]c(S(C)(=O)=O)cc2[nH]1 + [H] | 4.972
chloro: CS(=O)(=O)c1ccc2nc(Cl)[nH]c2c1 | CS(=O)(=O)c1[c]cc2nc(Cl)[nH]c2c1 + [H] | 4.975
formyl: CS(=O)(=O)c1ccc2nc(C=O)[nH]c2c1 | CS(=O)(=O)c1[c]cc2nc(C=O)[nH]c2c1 + [H] | 4.976
methylsulfonyl: CS(=O)(=O)c1ccc2nc(S(C)(=O)=O)[nH]c2c1 | CS(=O)(=O)c1[c]cc2nc(S(C)(=O)=O)[nH]c2c1 + [H] | 4.978

phenyl: CC(Cc1ccccc1)CS(C)(=O)=O | CC([CH]c1ccccc1)CS(C)(=O)=O + [H] | 3.900
dimethylamino: CC(CN(C)C)CS(C)(=O)=O | CC([CH]N(C)C)CS(C)(=O)=O + [H] | 4.000
carboxy: CC(CC(=O)O)CS(C)(=O)=O | CC([CH]C(=O)O)CS(C)(=O)=O + [H] | 4.091
methoxycarbonyl: COC(=O)CC(C)CS(C)(=O)=O | COC(=O)[CH]C(C)CS(C)(=O)=O + [H] | 4.104
mercapto: CC(CS)CS(C)(=O)=O | CC([CH]S)CS(C)(=O)=O + [H] | 4.129
hydroxy: CC(CO)CS(C)(=O)=O | CC([CH]O)CS(C)(=O)=O + [H] | 4.130
carbamoyl: CC(CC(N)=O)CS(C)(=O)=O | CC([CH]C(N)=O)CS(C)(=O)=O + [H] | 4.175
chloro: CC(CCl)CS(C)(=O)=O | CC([CH]Cl)CS(C)(=O)=O + [H] | 4.244
benzyl: CC(CCc1ccccc1)CS(C)(=O)=O | CC([CH]Cc1ccccc1)CS(C)(=O)=O + [H] | 4.262
methyl: CCC(C)CS(C)(=O)=O | C[CH]C(C)CS(C)(=O)=O + [H] | 4.278
bromo: CC(CBr)CS(C)(=O)=O | CC([CH]Br)CS(C)(=O)=O + [H] | 4.291
fluoro: CC(CF)CS(C)(=O)=O | CC([CH]F)CS(C)(=O)=O + [H] | 4.353